Calculated geometry and vibrations of C#C[C@]1([C@@H](O)CO)N[C@H](C(N)=O)CN1/C=C\[C@H](N)C(N)=O, C12H19N5O4 (gas phase, Å, at the energy minimum)

40
C12H19N5O4
N -0.211 0.134 -0.576
H -1.210 2.353 3.888
H 1.077 -3.975 0.760
H 3.613 1.358 -1.023
O 2.279 1.558 0.468
H -1.800 0.878 -4.732
C -0.410 0.446 -2.995
H -2.386 2.282 0.859
C -1.150 0.674 -3.918
N -0.363 1.848 3.690
H 2.828 -0.159 -0.588
H -1.839 -0.459 1.984
H -1.383 -1.625 -0.516
H 2.165 1.038 -2.818
H -3.029 0.492 3.760
C 0.754 -1.947 -0.788
H 1.288 2.716 -0.835
C 1.659 1.157 -1.858
C -1.773 0.619 2.143
C -0.431 -1.231 -0.141
O -0.024 -3.729 -2.185
H -0.391 -1.303 0.942
O 0.581 0.232 2.414
H 0.550 -1.702 -2.767
C -1.799 1.373 0.839
H -3.695 1.212 2.461
N -2.842 1.133 3.000
N 0.591 -4.253 -0.071
H -1.154 1.904 -1.064
H 1.661 0.999 0.958
C -1.084 1.161 -0.281
O 1.184 2.480 -1.767
N 1.029 -1.216 -2.015
C -0.404 0.871 2.773
C 0.420 -3.393 -1.105
C 2.665 0.909 -0.732
H 1.612 -1.903 -0.112
C 0.492 0.142 -1.871
H 0.402 -5.226 -0.226
H 0.527 2.151 4.041

Vibrational wavenumbers, cm⁻¹: 33, 43, 48, 60, 77, 88, 93, 114, 130, 137, 159, 182, 188, 207, 240, 244, 262, 272, 290, 301, 305, 326, 328, 355, 400, 422, 451, 473, 485, 508, 524, 539, 569, 587, 608, 619, 636, 648, 651, 671, 674, 693, 712, 742, 750, 768, 809, 832, 851, 905, 929, 947, 953, 967, 998, 1018, 1055, 1082, 1085, 1094, 1110, 1114, 1124, 1144, 1161, 1176, 1192, 1207, 1230, 1241, 1258, 1285, 1300, 1337, 1340, 1354, 1371, 1382, 1386, 1392, 1409, 1410, 1426, 1448, 1461, 1497, 1508, 1511, 1596, 1631, 1659, 1695, 1733, 1775, 2168, 2988, 3034, 3043, 3059, 3070, 3117, 3129, 3171, 3194, 3461, 3500, 3506, 3578, 3592, 3604, 3698, 3714, 3726, 3743
Zero-point energy: 206.0 kcal/mol
Entropy at 298.15 K (vibrations below 60 cm^-1 counted as 60): 637.8 J/(mol K)
Rotational constants (GHz): 0.378, 0.251, 0.208